Relaxed molecules, calculated positions (Å). Atoms in the order of the SMILES, hydrogens last

Positions:
N1 0.793 -0.459 -3.202
C2 -0.378 0.345 -2.885
C3 -0.606 0.462 -1.413
C4 0.114 -0.149 -0.464
C5 -0.184 0.048 0.946
N6 0.493 -0.515 1.872
B7 0.124 -0.248 3.260
O8 0.604 -1.056 4.247
O9 -0.682 0.800 3.599
H10 0.873 -0.578 -4.202
H11 1.634 0.011 -2.894
H12 -1.252 -0.136 -3.331
H13 -0.347 1.360 -3.300
H14 -1.422 1.112 -1.112
H15 0.928 -0.816 -0.713
H16 -1.029 0.712 1.169
H17 1.168 -1.735 3.873
H18 -0.828 0.842 4.545

Bonds of each atom but hydrogen, with their lengths:
N1: C2 1.455, H10 1.010, H11 1.011
C2: N1 1.455, C3 1.494, H12 1.093, H13 1.097
C3: C2 1.494, C4 1.339, H14 1.086
C4: C3 1.339, C5 1.455, H15 1.081
C5: C4 1.455, N6 1.278, H16 1.098
N6: C5 1.278, B7 1.461
B7: N6 1.461, O8 1.363, O9 1.365
O8: B7 1.363, H17 0.959
O9: B7 1.365, H18 0.958

Double bonds: C3=C4, C5=N6

SMILES: NC/C=C/C=N/B(O)O


Positions:
O1 2.782 -1.433 3.134
C2 2.462 -0.463 2.503
O3 3.342 0.268 1.787
C4 1.069 0.109 2.425
C5 0.623 0.370 1.020
C6 -0.472 -0.170 0.477
C7 -0.874 0.142 -0.890
N8 -1.922 -0.354 -1.419
B9 -2.283 0.032 -2.778
O10 -2.897 -0.864 -3.602
O11 -2.038 1.295 -3.228
H12 4.203 -0.153 1.903
H13 1.088 1.050 2.981
H14 0.399 -0.578 2.933
H15 1.235 1.041 0.427
H16 -1.109 -0.849 1.030
H17 -0.217 0.834 -1.431
H18 -3.041 -1.698 -3.153
H19 -2.352 1.420 -4.125

Bonds of each atom but hydrogen, with their lengths:
O1: C2 1.201
C2: O1 1.201, O3 1.350, C4 1.508
O3: C2 1.350, H12 0.965
C4: C2 1.508, C5 1.497, H13 1.093, H14 1.086
C5: C4 1.497, C6 1.336, H15 1.085
C6: C5 1.336, C7 1.459, H16 1.083
C7: C6 1.459, N8 1.274, H17 1.097
N8: C7 1.274, B9 1.458
B9: N8 1.458, O10 1.363, O11 1.363
O10: B9 1.363, H18 0.958
O11: B9 1.363, H19 0.959

Double bonds: O1=C2, C5=C6, C7=N8

SMILES: O=C(O)C/C=C/C=N/B(O)O


Positions:
C1 -2.571 -1.760 0.180
C2 -2.142 -0.376 -0.198
O3 -2.074 0.065 -1.313
O4 -1.804 0.341 0.898
C5 -1.305 1.648 0.616
C6 0.053 1.625 -0.042
N7 0.531 2.651 -0.639
O8 -0.367 3.728 -0.586
C9 0.905 0.420 -0.027
C10 1.008 -0.373 1.117
C11 1.827 -1.495 1.130
C12 2.537 -1.827 -0.015
Cl13 3.544 -3.235 -0.012
C14 2.450 -1.053 -1.165
C15 1.631 0.067 -1.166
H16 -1.707 -2.298 0.567
H17 -3.320 -1.722 0.967
H18 -2.960 -2.267 -0.695
H19 -1.995 2.183 -0.032
H20 -1.258 2.156 1.577
H21 0.097 4.403 -1.085
H22 0.454 -0.116 2.008
H23 1.915 -2.108 2.015
H24 3.008 -1.332 -2.046
H25 1.540 0.674 -2.054

Bonds of each atom but hydrogen, with their lengths:
C1: C2 1.497, H16 1.089, H17 1.087, H18 1.084
C2: C1 1.497, O3 1.201, O4 1.353
O3: C2 1.201
O4: C2 1.353, C5 1.427
C5: O4 1.427, C6 1.509, H19 1.087, H20 1.088
C6: C5 1.509, N7 1.280, C9 1.476
N7: C6 1.280, O8 1.403
O8: N7 1.403, H21 0.959
C9: C6 1.476, C10 1.396, C15 1.396
C10: C9 1.396, C11 1.389, H22 1.080
C11: C10 1.389, C12 1.388, H23 1.080
C12: C11 1.388, Cl13 1.731, C14 1.389
Cl13: C12 1.731
C14: C12 1.389, C15 1.388, H24 1.080
C15: C9 1.396, C14 1.388, H25 1.079

Double bonds: C2=O3, C6=N7
Aromatic bonds: C9:C10, C9:C15, C10:C11, C11:C12, C12:C14, C14:C15

SMILES: CC(=O)OC/C(=N\O)c1ccc(Cl)cc1


Positions:
C1 1.722 -2.458 1.364
O2 0.957 -1.271 1.619
C3 1.417 -0.183 1.008
O4 2.455 -0.114 0.405
C5 0.454 0.986 1.194
C6 0.861 2.172 0.329
C7 0.363 1.791 -1.076
C8 -0.947 1.027 -0.840
S9 -0.990 -0.452 -1.906
C10 -2.606 -1.073 -1.443
O11 0.010 -1.395 -1.345
C12 -0.919 0.631 0.639
O13 -1.854 0.195 1.259
H14 2.751 -2.318 1.683
H15 1.688 -2.680 0.301
H16 1.242 -3.239 1.939
H17 0.368 1.187 2.259
H18 1.934 2.341 0.347
H19 0.354 3.071 0.685
H20 0.224 2.653 -1.724
H21 1.097 1.129 -1.536
H22 -1.847 1.605 -1.052
H23 -2.735 -1.997 -2.002
H24 -3.366 -0.350 -1.734
H25 -2.631 -1.255 -0.373

Bonds of each atom but hydrogen, with their lengths:
C1: O2 1.435, H14 1.086, H15 1.086, H16 1.082
O2: C1 1.435, C3 1.330
C3: O2 1.330, O4 1.202, C5 1.526
O4: C3 1.202
C5: C3 1.526, C6 1.523, C12 1.523, H17 1.087
C6: C5 1.523, C7 1.539, H18 1.086, H19 1.092
C7: C6 1.539, C8 1.535, H20 1.087, H21 1.090
C8: C7 1.535, S9 1.824, C12 1.531, H22 1.090
S9: C8 1.824, C10 1.792, O11 1.485
C10: S9 1.792, H23 1.088, H24 1.089, H25 1.086
O11: S9 1.485
C12: C5 1.523, C8 1.531, O13 1.204
O13: C12 1.204

Double bonds: C3=O4, S9=O11, C12=O13

SMILES: COC(=O)[C@H]1CC[C@@H]([S@](C)=O)C1=O


Positions:
C1 -4.515 1.087 3.583
C2 -3.518 0.124 2.992
O3 -3.595 -1.079 3.128
N4 -2.519 0.713 2.252
C5 -1.543 -0.027 1.600
C6 -0.580 0.520 0.848
C7 0.470 -0.226 0.155
C8 0.737 -1.581 0.397
C9 1.748 -2.246 -0.282
C10 2.526 -1.579 -1.223
C11 2.263 -0.237 -1.463
S12 3.222 0.633 -2.663
C13 2.342 0.349 -4.170
O14 4.494 -0.018 -2.775
O15 3.140 2.034 -2.370
C16 1.257 0.442 -0.787
H17 -5.302 1.271 2.854
H18 -4.061 2.040 3.848
H19 -4.959 0.633 4.462
H20 -2.496 1.715 2.184
H21 -1.650 -1.089 1.760
H22 -0.563 1.597 0.714
H23 0.162 -2.118 1.138
H24 1.941 -3.286 -0.066
H25 3.335 -2.072 -1.743
H26 2.312 -0.720 -4.364
H27 1.343 0.765 -4.080
H28 2.906 0.863 -4.945
H29 1.101 1.494 -0.986

Bonds of each atom but hydrogen, with their lengths:
C1: C2 1.507, H17 1.088, H18 1.088, H19 1.084
C2: C1 1.507, O3 1.213, N4 1.376
O3: C2 1.213
N4: C2 1.376, C5 1.388, H20 1.005
C5: N4 1.388, C6 1.339, H21 1.079
C6: C5 1.339, C7 1.463, H22 1.085
C7: C6 1.463, C8 1.402, C16 1.397
C8: C7 1.402, C9 1.388, H23 1.081
C9: C8 1.388, C10 1.391, H24 1.080
C10: C9 1.391, C11 1.388, H25 1.081
C11: C10 1.388, S12 1.765, C16 1.389
S12: C11 1.765, C13 1.768, O14 1.433, O15 1.434
C13: S12 1.768, H26 1.087, H27 1.086, H28 1.088
O14: S12 1.433
O15: S12 1.434
C16: C7 1.397, C11 1.389, H29 1.082

Double bonds: C2=O3, C5=C6, S12=O14, S12=O15
Aromatic bonds: C7:C8, C7:C16, C8:C9, C9:C10, C10:C11, C11:C16

SMILES: CC(=O)N/C=C/c1cccc(S(C)(=O)=O)c1


Positions:
O1 4.771 -3.631 0.851
C2 3.682 -3.203 0.534
C3 3.168 -1.893 0.926
C4 1.938 -1.498 0.543
C5 1.341 -0.233 0.888
C6 0.096 0.117 0.501
C7 -0.507 1.387 0.844
C8 -1.752 1.779 0.518
C9 -2.741 1.005 -0.296
C10 -2.709 1.441 -1.760
O11 -1.467 1.149 -2.372
H12 2.998 -3.806 -0.092
H13 3.809 -1.268 1.535
H14 1.343 -2.173 -0.066
H15 1.929 0.453 1.488
H16 -0.472 -0.576 -0.108
H17 0.110 2.065 1.423
H18 -2.064 2.769 0.834
H19 -2.547 -0.065 -0.249
H20 -3.746 1.174 0.095
H21 -2.939 2.509 -1.837
H22 -3.458 0.894 -2.327
H23 -0.783 1.601 -1.871

Bonds of each atom but hydrogen, with their lengths:
O1: C2 1.212
C2: O1 1.212, C3 1.461, H12 1.106
C3: C2 1.461, C4 1.347, H13 1.083
C4: C3 1.347, C5 1.441, H14 1.087
C5: C4 1.441, C6 1.350, H15 1.085
C6: C5 1.350, C7 1.447, H16 1.083
C7: C6 1.447, C8 1.345, H17 1.084
C8: C7 1.345, C9 1.497, H18 1.085
C9: C8 1.497, C10 1.528, H19 1.088, H20 1.092
C10: C9 1.528, O11 1.415, H21 1.095, H22 1.087
O11: C10 1.415, H23 0.961

Double bonds: O1=C2, C3=C4, C5=C6, C7=C8

SMILES: O=C/C=C/C=C/C=C\CCO


Positions:
C1 -0.145 0.217 -1.234
C2 -0.841 -0.102 0.081
C3 0.116 -0.224 1.241
C4 1.413 -0.056 1.110
O5 2.562 0.095 0.989
H6 -0.867 0.287 -2.044
H7 0.577 -0.558 -1.492
H8 0.388 1.166 -1.174
H9 -1.397 -1.036 -0.018
H10 -1.573 0.675 0.305
H11 -0.230 -0.462 2.236

Bonds of each atom but hydrogen, with their lengths:
C1: C2 1.522, H6 1.087, H7 1.090, H8 1.090
C2: C1 1.522, C3 1.509, H9 1.091, H10 1.091
C3: C2 1.509, C4 1.314, H11 1.080
C4: C3 1.314, O5 1.165
O5: C4 1.165

Double bonds: C3=C4, C4=O5

SMILES: CCC=C=O


Positions:
C1 -1.573 -1.954 -0.175
N2 -1.023 -0.655 -0.541
C3 -0.379 -0.717 -1.845
C4 -0.164 -0.106 0.493
C5 1.254 -0.693 0.511
O6 1.569 -1.853 0.576
N7 2.150 0.362 0.395
C8 1.564 1.606 0.277
O9 2.148 2.653 0.156
C10 0.058 1.397 0.355
C11 -0.493 2.226 1.502
O12 -1.110 1.758 2.425
H13 -0.811 -2.737 -0.111
H14 -2.075 -1.873 0.787
H15 -2.311 -2.240 -0.924
H16 -1.122 -0.995 -2.590
H17 0.437 -1.450 -1.882
H18 0.019 0.259 -2.120
H19 -0.624 -0.313 1.460
H20 3.149 0.231 0.374
H21 -0.384 1.792 -0.563
H22 -0.277 3.303 1.436

Bonds of each atom but hydrogen, with their lengths:
C1: N2 1.457, H13 1.094, H14 1.088, H15 1.090
N2: C1 1.457, C3 1.456, C4 1.452
C3: N2 1.456, H16 1.088, H17 1.098, H18 1.089
C4: N2 1.452, C5 1.535, C10 1.526, H19 1.091
C5: C4 1.535, O6 1.204, N7 1.389
O6: C5 1.204
N7: C5 1.389, C8 1.380, H20 1.008
C8: N7 1.380, O9 1.205, C10 1.522
O9: C8 1.205
C10: C4 1.526, C8 1.522, C11 1.519, H21 1.093
C11: C10 1.519, O12 1.205, H22 1.100
O12: C11 1.205

Double bonds: C5=O6, C8=O9, C11=O12

SMILES: CN(C)[C@H]1C(=O)NC(=O)[C@@H]1C=O